# Electron affinities of radicals, computed (gas phase, 298.15 K, from a machine-learned potential, ±0.5 kcal/mol)

radical	anion	electron affinity (kcal/mol)
COP(OC)O[CH]S(C)=O	COP(OC)O[CH-]S(C)=O	39.0
C=CCCC[C](Cl)C(=O)OC	C=CCCC[C-](Cl)C(=O)OC	41.9
[CH2]S(=O)COP(OC)OC	[CH2-]S(=O)COP(OC)OC	44.1
CC=C=C[S]	CC=C=C[S-]	49.4
COC(=O)[CH][Si](C)(C)c1cc(C#N)c[nH]1	COC(=O)[CH-][Si](C)(C)c1cc(C#N)c[nH]1	67.7
COC(=O)C[Si](C)(C)C1=CC(C#N)=C[N]1	COC(=O)C[Si](C)(C)c1cc(C#N)c[n-]1	79.3